# Conformers (computed, gas phase, atoms numbered as in the SMILES, hydrogens last, ±0.4 kJ/mol)

## C=C[C@H](Br)N/C=C\c1ccc(OC)cc1

| conformer | shape | relative energy (kJ/mol) |
| --- | --- | --- |
| 1 | C1-C2-C3-Br4 132°; C2-C3-N5-C6 -168°; C3-N5-C6-C7 -147°; C6-C7-C8-C9 -135°; C10-C11-O12-C13 1° | 0.0 |
| 2 | C1-C2-C3-Br4 -108°; C2-C3-N5-C6 -172°; C3-N5-C6-C7 -147°; C6-C7-C8-C9 47°; C10-C11-O12-C13 -179° | 3.1 |
| 3 | C1-C2-C3-Br4 139°; C2-C3-N5-C6 63°; C3-N5-C6-C7 160°; C6-C7-C8-C9 -145°; C10-C11-O12-C13 180° | 5.1 |
| 4 | C1-C2-C3-Br4 3°; C2-C3-N5-C6 -169°; C3-N5-C6-C7 -158°; C6-C7-C8-C9 -37°; C10-C11-O12-C13 179° | 6.0 |
| 5 | C1-C2-C3-Br4 -7°; C2-C3-N5-C6 58°; C3-N5-C6-C7 157°; C6-C7-C8-C9 -144°; C10-C11-O12-C13 180° | 7.7 |

## C=C[C@H](Br)N/C=C/c1ccccc1

| conformer | shape | relative energy (kJ/mol) |
| --- | --- | --- |
| 1 | C1-C2-C3-Br4 -108°; C2-C3-N5-C6 -171°; C3-N5-C6-C7 2°; C6-C7-C8-C9 -24° | 0.0 |
| 2 | C1-C2-C3-Br4 135°; C2-C3-N5-C6 -168°; C3-N5-C6-C7 -147°; C6-C7-C8-C9 -158° | 0.0 |
| 3 | C1-C2-C3-Br4 5°; C2-C3-N5-C6 -167°; C3-N5-C6-C7 -150°; C6-C7-C8-C9 -159° | 5.1 |
| 4 | C1-C2-C3-Br4 -4°; C2-C3-N5-C6 57°; C3-N5-C6-C7 148°; C6-C7-C8-C9 162° | 6.7 |